Bond strengths (computed, isolated molecules, 298.15 K, some bonds left out, machine-learned potential, ±0.02 eV)

**CC(CS)CC(C)(C)C**

| bond | radicals formed | bond dissociation enthalpy (eV) |
| --- | --- | --- |
| C-H | [CH2]C(C)(C)CC(C)CS + hydrogen atom, [H] | 4.431 |
| C-H | [CH2]C(CS)CC(C)(C)C + hydrogen atom, [H] | 4.384 |
| C-H | CC([CH]C(C)(C)C)CS + hydrogen atom, [H] | 4.225 |
| C-H | CC([CH]S)CC(C)(C)C + hydrogen atom, [H] | 4.053 |
| C-H | C[C](CS)CC(C)(C)C + hydrogen atom, [H] | 4.045 |
| S-H | CC(C[S])CC(C)(C)C + hydrogen atom, [H] | 3.770 |
| C-C | C[C](C)CC(C)CS + methyl radical, [CH3] | 3.691 |
| C-C | methyl radical, [CH3] + CC(C)(C)C[CH]CS | 3.688 |
| C-C | C[CH]CS + [CH2]C(C)(C)C | 3.681 |
| C-C | [CH2]C(C)CS + tert-butyl radical, C[C](C)C | 3.668 |
| C-C | C[CH]CC(C)(C)C + [CH2]S | 3.472 |
| C-S | [CH2]C(C)CC(C)(C)C + sulfanyl radical, [SH] | 3.255 |

**CSc1cc(O)on1**

| bond | radicals formed | bond dissociation enthalpy (eV) |
| --- | --- | --- |
| C-H | CSc1[c]c(O)on1 + hydrogen atom, [H] | 5.341 |
| C-O | CSc1c[c]on1 + hydroxyl radical, [OH] | 5.143 |
| C-H | [CH2]Sc1cc(O)on1 + hydrogen atom, [H] | 4.163 |
| C-S | C[S] + Oc1c[c]no1 | 3.958 |
| O-H | CSc1cc([O])on1 + hydrogen atom, [H] | 3.406 |
| C-S | methyl radical, [CH3] + Oc1cc([S])no1 | 3.157 |

**O=C(Cc1ccncc1)C(O)O**

| bond | radicals formed | bond dissociation enthalpy (eV) |
| --- | --- | --- |
| C-H | O=C(Cc1[c]cncc1)C(O)O + hydrogen atom, [H] | 4.921 |
| C-H | O=C(Cc1c[c]ncc1)C(O)O + hydrogen atom, [H] | 4.661 |
| C-C | [CH2]C(=O)C(O)O + [c]1ccncc1 | 4.157 |
| C-H | O=C([CH]c1ccncc1)C(O)O + hydrogen atom, [H] | 3.685 |
| C-C | O=[C]Cc1ccncc1 + O[CH]O | 3.632 |
| C-O | O=C([CH]O)Cc1ccncc1 + hydroxyl radical, [OH] | 3.555 |
| C-H | O=C(Cc1ccncc1)[C](O)O + hydrogen atom, [H] | 3.350 |
| C-C | O=[C]C(O)O + [CH2]c1ccncc1 | 3.280 |

**C#CCCC(O)S(C)(=O)=O**

| bond | radicals formed | bond dissociation enthalpy (eV) |
| --- | --- | --- |
| C-H | [C]#CCCC(O)S(C)(=O)=O + hydrogen atom, [H] | 5.778 |
| C-C | [C]#C + [CH2]CC(O)S(C)(=O)=O | 5.438 |
| O-H | C#CCCC([O])S(C)(=O)=O + hydrogen atom, [H] | 4.730 |
| C-H | C#CCCC(O)S([CH2])(=O)=O + hydrogen atom, [H] | 4.563 |
| C-H | C#CC[CH]C(O)S(C)(=O)=O + hydrogen atom, [H] | 4.338 |
| C-O | C#CCC[CH]S(C)(=O)=O + hydroxyl radical, [OH] | 4.190 |
| C-H | C#CCC[C](O)S(C)(=O)=O + hydrogen atom, [H] | 4.021 |
| C-H | C#C[CH]CC(O)S(C)(=O)=O + hydrogen atom, [H] | 3.901 |
| C-C | C#CC[CH2] + CS(=O)(=O)[CH]O | 3.773 |
| C-C | C#C[CH2] + [CH2]C(O)S(C)(=O)=O | 3.401 |
| C-S | C#CCCC(O)[S](=O)=O + methyl radical, [CH3] | 3.082 |
| C-S | C#CCC[CH]O + C[S](=O)=O | 2.965 |